**Geometry, calculated (isolated molecules, Å, at the energy minimum)**

23
C7H11NO3S
H 0.7144 -1.8821 -2.3222
H 0.1609 -0.2469 -1.8303
S 1.5580 -1.2543 -0.2233
O 2.5794 -2.2541 -0.2726
C -1.1634 -1.2299 0.6005
H -0.5382 -3.6590 1.5697
H 1.8444 -0.4960 -2.3867
C -1.4925 0.0736 0.5113
C -1.1717 2.4430 0.2773
H -2.5362 0.3503 0.5455
H 0.3391 1.0335 0.4656
C -0.1247 3.5201 0.1797
H 0.0762 3.7158 -0.8733
C 0.9987 -0.9387 -1.8652
C 0.2797 -3.1703 1.0588
O 1.8704 0.0169 0.3855
C 0.1193 -1.9334 0.5687
H -0.5152 4.4287 0.6260
H 1.2214 -3.6876 0.9613
N -0.6614 1.1650 0.3867
H -2.0041 -1.8954 0.7440
O -2.3628 2.6670 0.2323
H 0.8082 3.2339 0.6605

Structure: C=C(/C=C\NC(C)=O)S(C)(=O)=O

50
C19H27N3S
C -0.6561 1.4801 3.1815
C 0.1986 2.5619 -5.1611
C 2.4111 -1.2847 2.3111
C -0.2749 -0.3453 -1.1262
C 0.9328 -1.5447 4.6571
H -0.4823 -2.4703 -1.4321
C 1.0512 0.6960 1.6548
C -0.8022 -1.5442 -1.9129
H -2.5379 0.2581 -3.2943
N -2.1483 -0.0668 -4.1725
C 1.9386 -2.4339 4.3756
H 0.0567 3.5938 -5.4774
C -0.0687 0.9553 -3.2038
H -0.8171 -2.3198 -3.9265
H 0.1128 3.0724 -3.0762
H -1.8265 -1.6409 5.0337
C -0.4171 0.4565 4.0638
C -0.3429 2.3462 -3.7551
H -1.4183 2.5301 -3.7268
H 0.7362 -1.6596 -3.4262
H -0.3034 1.9241 -5.8887
H -0.6459 0.1388 6.1761
H 3.4922 -2.9908 2.9816
S 1.9183 0.8839 0.1212
C 0.6160 -0.4856 3.7679
H 0.3828 -1.6471 5.5818
H 1.3831 -1.4283 -0.2537
C 0.0666 1.5975 1.9763
C 1.2172 -0.5065 -0.8128
H 1.0234 0.8032 -3.2225
C -0.3456 -1.5120 -3.3681
H -2.9025 -0.5781 4.4663
H -1.7955 1.2489 5.4736
H -0.1622 2.3995 1.2880
H -1.4273 2.2066 3.4053
N -0.6136 0.8773 -1.8493
C 2.6886 -2.2992 3.1913
C 1.3668 -0.3620 2.5649
C -0.6977 -0.1796 -4.0270
H -0.7998 -0.2997 -0.1691
N -2.2723 -0.7556 5.2385
H -0.2872 1.6745 -1.3152
H -1.8926 -1.5257 -1.8793
C -1.2698 0.3108 5.2993
H -0.2641 -0.1696 -5.0280
H 1.2656 2.3415 -5.2087
H 3.0018 -1.1602 1.4148
H -2.3741 0.6390 -4.8609
H 1.8200 -0.5555 -1.7197
H 2.1654 -3.2306 5.0697

Structure: CC[C@H]1N[C@H](CSc2ccc(CN)c3ccccc23)CC[C@H]1N

50
C19H27N3S
H -3.1692 0.8734 3.6483
H -3.8597 -0.3382 1.6135
C 3.3937 -0.7268 -1.1103
C 2.4202 -1.3758 -0.2922
H 5.2548 0.2592 -1.3050
N -2.2174 0.2487 -0.3695
C -1.2911 0.9634 -1.2349
C 1.7682 -2.3689 1.8258
H -0.2580 -3.1151 1.9327
S -0.8499 -1.3293 -2.7846
H -2.6503 2.5775 -1.5931
H -4.1461 3.1604 0.9461
C -2.0283 0.6023 1.0365
C -2.4338 2.0690 1.2046
N -3.8762 2.1876 1.0120
C 0.7965 -1.1880 -2.1312
H 3.7189 -1.6245 1.4122
H -1.6353 -0.0035 3.6957
H -0.9618 0.5275 1.3122
H 2.0128 -2.6614 2.8372
H -2.4384 -1.3722 1.7043
C 0.1643 -2.2629 0.0294
H -2.2092 2.3715 2.2300
C -2.6830 -0.0678 3.3967
C -1.5879 2.9341 0.2612
H 3.7933 0.1216 -3.0180
H -3.1514 -0.8517 3.9902
H -0.7331 1.0123 -3.3127
C -1.6457 2.4431 -1.1833
H -0.9554 3.0165 -1.8054
H -4.1256 1.7425 0.1366
H 4.6971 0.1165 0.3555
H -0.2535 0.8563 -0.8742
C 3.0571 -0.3665 -2.3919
N 5.5355 -1.6466 -0.3512
H 6.4787 -1.4194 -0.0649
H -2.3850 0.4396 -3.0127
C -1.3570 0.4161 -2.6470
C 1.7660 -0.5996 -2.9057
H -2.0809 -0.7481 -0.4902
H -0.5483 2.9058 0.6029
C 4.7734 -0.4190 -0.5932
H -0.8126 -2.4831 -0.3752
H -1.9162 3.9740 0.3272
H 1.5247 -0.2952 -3.9152
C 1.1119 -1.6160 -0.8033
C 0.4802 -2.6236 1.3139
C 2.7176 -1.7715 1.0375
C -2.8117 -0.3643 1.9104
H 5.6071 -2.1797 -1.2082

Structure: CC[C@H]1N[C@@H](CSc2ccc(CN)c3ccccc23)CC[C@H]1N

50
C19H27N3S
S 1.9331 -2.2716 -1.0744
H 0.9005 2.6700 1.0114
C 1.8119 0.4478 -0.3984
C 2.7567 -0.7242 -0.5831
H 0.9370 1.7419 -4.1460
H -2.4524 -3.2949 3.7911
H -0.5728 -1.8376 -1.8734
H 1.0877 -3.2604 3.6205
C 0.0433 2.3428 -3.9896
C -1.5247 -2.7427 3.9397
C 1.4159 -2.8615 1.5291
H -1.1421 0.8689 -2.9610
C -1.1719 -1.8765 -0.9754
H 2.1261 3.7873 0.4307
N -0.1305 4.2003 -0.8698
C -2.5169 -1.6150 -1.0282
H -4.3637 -1.5095 0.0916
C -3.3021 -1.7073 0.1380
H 1.4677 3.3621 -1.8855
H -0.6467 4.4109 -1.7141
H 3.3166 -0.9051 0.3343
H 2.4750 -3.0758 1.5796
C -0.7256 1.8617 -2.7650
C 0.8658 -2.4804 0.3294
C 1.5956 2.8670 0.1869
H 0.7197 -0.1039 -2.0079
H -0.5858 1.4979 -0.6636
C 0.6229 -2.9641 2.6885
H -2.9779 -1.3471 -1.9687
N 1.1343 0.7485 -1.6483
H -0.8146 3.9600 -0.1616
N -1.8609 -1.4348 4.5083
C -2.7231 -2.0632 1.3292
C 0.7817 3.0819 -1.0825
H -0.5779 2.2760 -4.8815
H 3.4603 -0.5140 -1.3900
C -0.7239 -2.6957 2.6623
H 3.0604 1.5034 1.0041
C -0.5386 -2.2264 0.2437
H -0.9549 -3.2920 4.6882
H 3.3270 1.9251 -0.6904
H -2.3704 -0.8820 3.8301
H 1.0877 0.1846 0.3928
C 0.1022 1.7674 -1.4873
H -3.3427 -2.1520 2.2105
H 0.3555 3.3820 -3.8851
C 2.5594 1.6940 0.0527
C -1.3323 -2.3308 1.4231
H -1.5840 2.5108 -2.5816
H -1.0076 -0.9237 4.6965

Structure: CC[C@H]1N[C@@H](CSc2ccc(CN)c3ccccc23)CC[C@@H]1N

38
C12H21N3O2
H -2.0215 2.4623 -0.4147
H 1.6201 -2.4324 -1.0632
H -2.8008 -0.2813 -0.8419
H -3.5979 1.8508 -4.1613
O -3.0139 1.2240 2.3990
H 0.6455 -2.1647 0.3893
N 2.0303 -0.6235 -0.0484
H 3.9365 0.2214 -0.3092
H -3.2235 0.9985 1.4807
C 2.7307 -2.6854 0.7860
C -3.0661 1.7800 -2.1304
N -0.6862 1.2956 -1.5652
C -0.1532 0.1470 -0.8437
H 4.7686 -1.9570 1.1618
C -1.1462 -0.0777 0.3285
H -0.6006 1.7213 1.3987
H 0.1777 0.2586 1.9765
H 2.4964 -2.5806 1.8461
H -2.0338 -0.5446 2.8590
H -4.0667 1.9975 -1.7736
C -2.8123 1.7043 -3.4342
C -2.0365 1.5762 -1.0582
H -0.1564 -0.7404 -1.4842
C -0.7693 0.6627 1.6072
C -1.8246 0.5212 2.6944
H 2.8434 -3.7436 0.5628
N -2.4145 0.4251 -0.2247
C 3.9625 -1.8509 0.4402
C 3.4137 -0.4291 0.3878
H -0.0633 2.0765 -1.3895
C 1.2759 0.4349 -0.4039
C 1.6329 -2.0303 -0.0465
H -1.8104 1.5012 -3.7835
H 3.4307 0.0526 1.3674
H -1.2724 -1.1373 0.5582
O 1.7088 1.5806 -0.3592
H 4.3424 -2.1399 -0.5403
H -1.4462 0.9264 3.6319

Structure: C=C[C@H]1N[C@H](CCO)[C@H](C(=O)N2CCCC2)N1

38
C12H21N3O2
H 0.0467 -0.5936 1.5330
H -2.1167 -4.3584 -0.1069
H -3.5310 2.3014 0.8912
H -2.0541 -3.3167 -1.5309
O 2.0603 -0.8538 -0.9706
C -2.5933 2.2765 0.3375
C 2.4721 3.0041 0.9101
H -1.3805 1.5009 1.9233
H 0.2581 -4.9416 -0.3854
C 0.5442 -0.0758 0.7118
H 0.7123 2.4061 1.9330
H 1.8024 4.2121 -0.6850
H -1.6563 -1.6918 0.1683
H 2.4352 0.5319 0.5422
C 1.2797 2.1159 1.0441
C -0.9573 -2.5254 0.1449
N 1.6747 0.7112 1.1958
H 1.7552 -3.3637 -1.4351
H -1.1181 3.4734 0.1220
H -2.8337 2.0245 -0.7040
H -0.7635 0.6249 -0.9355
C 0.6900 -3.1677 -1.5282
H -0.3584 -5.0153 -2.0377
C -0.4439 0.9557 0.0549
C -0.1971 -4.3584 -1.1868
H 3.4880 4.5853 -0.0271
C -1.6784 1.2061 0.9143
C -1.4784 -3.6953 -0.6855
H 0.5046 -2.8008 -2.5399
H 3.2692 2.8058 1.6161
H -2.2350 0.2696 1.0077
H -0.7528 -2.8330 1.1734
C 2.5936 3.9817 0.0149
N 0.3572 2.1812 -0.0945
C 1.0364 -1.0705 -0.3300
N 0.2807 -2.1636 -0.5457
H 0.9215 2.0875 -0.9348
O -2.0338 3.5696 0.4252

Structure: C=C[C@H]1N[C@H](CCO)[C@@H](C(=O)N2CCCC2)N1